Computed bonds broken and formed (gas phase, 298.15 K, bond dissociation enthalpies in kcal/mol, ±0.5 kcal/mol)

COC(=O)C1CCNC1 + C (methane) -> COC(=O)C1CNCC1C + [H][H] (hydrogen); broken C-H in COC(=O)C1CCNC1 98.5, C-H in C (methane) 104.7; formed C-C in COC(=O)C1CNCC1C 88.0, H-H in [H][H] (hydrogen) 104.1; ΔH 203.2 - 192.1 = 11.1 kcal/mol

COC(=O)N1CCCC1 + [H][H] (hydrogen) -> O=C(O)N1CCCC1 + C (methane); broken O-C in COC(=O)N1CCCC1 86.0, H-H in [H][H] (hydrogen) 104.1; formed O-H in O=C(O)N1CCCC1 108.8, C-H in C (methane) 104.7; ΔH 190.1 - 213.5 = -23.4 kcal/mol

COC1CCN(C)C1 + S (hydrogen sulfide) -> CS (methanethiol) + CN1CCC(O)C1; broken C-O in COC1CCN(C)C1 82.4, S-H in S (hydrogen sulfide) 90.9; formed C-S in CS (methanethiol) 74.4, O-H in CN1CCC(O)C1 105.6; ΔH 173.3 - 180.0 = -6.7 kcal/mol